# Acidities of C#CCN=[N+]=[N-] (calculated, isolated molecules, 298.15 K, ±0.4 kcal/mol)

ion formed          atom  deprotonation enthalpy (kcal/mol)
[C-]#CCN=[N+]=[N-]  C     369.1